Bond dissociation enthalpies of N#Cc1ccnc(Nc2cnc(F)nc2Br)c1, calculated (isolated molecules, 298.15 K, machine-learned potential, ±3 kJ/mol)

bond	radicals formed	bond dissociation enthalpy (kJ/mol)
C-Br	N#Cc1ccnc(Nc2[c]nc(F)nc2)c1 + [Br]	325.8
C-N	N#Cc1c[c]ncc1 + [NH]c1cnc(F)nc1Br	382.0
N-H	N#Cc1ccnc([N]c2cnc(F)nc2Br)c1 + [H]	382.4
C-N	N#Cc1ccnc([NH])c1 + Fc1nc[c]c(Br)n1	408.7
C-H	N#Cc1ccnc(Nc2[c]nc(F)nc2Br)c1 + [H]	450.9
C-H	N#Cc1c[c]nc(Nc2cnc(F)nc2Br)c1 + [H]	455.7
C-H	N#Cc1[c]c(Nc2cnc(F)nc2Br)ncc1 + [H]	479.8
C-H	N#Cc1[c]cnc(Nc2cnc(F)nc2Br)c1 + [H]	488.6
C-F	N#Cc1ccnc(Nc2cn[c]nc2Br)c1 + [F]	540.2
C-C	[C]#N + Fc1ncc(Nc2c[c]ccn2)c(Br)n1	546.5